## Calculated electron affinities of radicals (gas phase, 298.15 K, from a machine-learned potential, ±3 kJ/mol)

{"radical": "CC(=O)Nc1c[nH]c2cc(C[NH])ccc12", "anion": "CC(=O)Nc1c[nH]c2cc(C[NH-])ccc12", "electron_affinity_kj_per_mol": 105}
{"radical": "[CH2]C(=O)Nc1c[nH]c2cc(CN)ccc12", "anion": "[CH2-]C(=O)Nc1c[nH]c2cc(CN)ccc12", "electron_affinity_kj_per_mol": 166}
{"radical": "COC(=O)[CH]C(C)COC(C)=O", "anion": "COC(=O)[CH-]C(C)COC(C)=O", "electron_affinity_kj_per_mol": 179}
{"radical": "[CH2]C(=O)OCC(C)CC(=O)OC", "anion": "[CH2-]C(=O)OCC(C)CC(=O)OC", "electron_affinity_kj_per_mol": 185}
{"radical": "CC(=O)[N]c1c[nH]c2cc(CN)ccc12", "anion": "CC(=O)[N-]c1c[nH]c2cc(CN)ccc12", "electron_affinity_kj_per_mol": 229}
{"radical": "[O]CCOC(=O)OCc1ccco1", "anion": "O=C(OCC[O-])OCc1ccco1", "electron_affinity_kj_per_mol": 237}
{"radical": "CC(=O)NC1=C[N]c2cc(CN)ccc21", "anion": "CC(=O)Nc1c[n-]c2cc(CN)ccc12", "electron_affinity_kj_per_mol": 254}